# Reaction enthalpies from bond strengths, calculated (isolated molecules, 298.15 K, bond dissociation enthalpies in kJ/mol, ±2 kJ/mol)

Nc1ccc(Cl)nn1 + [H][H] (hydrogen) -> Nc1cccnn1 + Cl (hydrogen chloride): ΔH -63.8 kJ/mol
  broken: C-Cl in Nc1ccc(Cl)nn1 390.2, H-H in [H][H] (hydrogen) 435.4
  formed: C-H in Nc1cccnn1 458.3, Cl-H in Cl (hydrogen chloride) 431.1

Nc1cccnn1 + O (water) -> NO (hydroxylamine) + c1ccnnc1: ΔH 219.4 kJ/mol
  broken: N-C in Nc1cccnn1 443.8, O-H in O (water) 496.4
  formed: N-O in NO (hydroxylamine) 265.9, C-H in c1ccnnc1 454.9

O=Cc1cccnn1 + CCl (chloromethane) -> CC(=O)c1cccnn1 + Cl (hydrogen chloride): ΔH -63.4 kJ/mol
  broken: C-H in O=Cc1cccnn1 393.8, C-Cl in CCl (chloromethane) 349.7
  formed: C-C in CC(=O)c1cccnn1 375.8, H-Cl in Cl (hydrogen chloride) 431.1

OCc1ccc(O)nn1 + ClCl (chlorine) -> Oc1ccc(Cl)nn1 + OCCl: ΔH -79.4 kJ/mol
  broken: C-C in OCc1ccc(O)nn1 416.4, Cl-Cl in ClCl (chlorine) 242.0
  formed: C-Cl in Oc1ccc(Cl)nn1 389.7, C-Cl in OCCl 348.1